**Geometry and vibrations (calculated, isolated molecules, Å, at the energy minimum)**

C#CC[C@@H]1[C@@H]2[C@H](OC(C)=O)[C@H]12, C9H10O2:

21
C#CC[C@@H]1[C@@H]2[C@H](OC(C)=O)[C@H]12
C 1.4974 -0.8487 0.6987
H -3.0703 1.9290 -1.7711
C 0.8870 -1.4209 -0.5362
H 1.5298 0.5841 2.2824
H -1.6139 2.8839 -1.3795
H 2.1331 -1.5572 1.2231
O -0.0533 0.8714 -1.0927
H -1.5567 -1.8497 3.8332
C -2.1364 1.9436 -1.2211
C 0.7815 0.0830 1.6656
H 0.2419 0.8517 1.1216
C -0.8907 -1.2943 3.2212
H -2.3355 1.8492 -0.1546
H 0.8804 -2.4492 -0.8519
C 0.8066 -0.2280 -1.3968
C 2.0434 -0.4172 -0.6232
C -0.1388 -0.6546 2.5291
C -1.2783 0.7960 -1.6608
H 3.0304 -0.5879 -1.0161
O -1.6115 -0.0859 -2.4074
H 0.8540 -0.3982 -2.4635

Vibrational wavenumbers, cm⁻¹: 22, 51, 70, 92, 120, 160, 238, 302, 330, 341, 409, 467, 528, 584, 608, 643, 652, 668, 757, 778, 838, 913, 930, 946, 955, 983, 1013, 1032, 1040, 1060, 1072, 1160, 1206, 1225, 1232, 1257, 1273, 1327, 1364, 1406, 1439, 1480, 1481, 1488, 1490, 1805, 2174, 3055, 3063, 3114, 3138, 3146, 3181, 3183, 3240, 3251, 3464
Zero-point energy: 104.7 kcal/mol
Entropy at 298.15 K (vibrations below 60 cm^-1 counted as 60): 442.2 J/(mol K)
Rotational constants (GHz): 1.524, 0.804, 0.623

C#CC[C@H]1[C@@H]2[C@@H](c3ccco3)[C@H]12, C11H10O:

22
C#CC[C@H]1[C@@H]2[C@@H](c3ccco3)[C@H]12
H 0.6266 0.8434 2.2669
C 3.3450 -1.3920 3.2444
C -0.3254 0.9313 -0.1259
H -1.1548 2.9685 -2.1444
C 2.1821 -1.3769 2.9286
C -1.2225 1.9138 -2.3424
C 0.7728 -1.3338 2.5398
C -1.6950 1.2738 -3.5342
H 4.3692 -1.4104 3.5220
C -0.7335 -0.1554 0.8204
H -0.1911 1.9350 0.2696
H 0.5342 -2.2173 1.9442
H 1.1540 -0.8559 -0.3406
H -2.0616 1.7413 -4.4302
O -1.0866 -0.2957 -2.0674
H 0.1549 -1.3765 3.4379
C 0.6570 -0.1252 0.2717
C -1.5897 -0.0565 -3.3109
C -0.8678 0.9193 -1.4898
C 0.4355 -0.0922 1.7453
H -1.8174 -0.9256 -3.8984
H -1.4860 -0.9128 0.6935

Vibrational wavenumbers, cm⁻¹: 40, 49, 85, 124, 136, 253, 266, 328, 344, 397, 456, 528, 608, 629, 645, 653, 686, 742, 782, 810, 827, 874, 877, 890, 900, 939, 953, 961, 1029, 1061, 1081, 1084, 1098, 1107, 1139, 1149, 1183, 1222, 1233, 1266, 1292, 1304, 1331, 1392, 1427, 1448, 1479, 1557, 1654, 2177, 3042, 3078, 3091, 3102, 3252, 3259, 3263, 3270, 3295, 3464
Zero-point energy: 109.5 kcal/mol
Entropy at 298.15 K (vibrations below 60 cm^-1 counted as 60): 431.6 J/(mol K)
Rotational constants (GHz): 3.710, 0.382, 0.376

C=C(C)[C@H]1[C@@H]2[C@@H](C(=C)C)[C@H]12, C10H14:

24
C=C(C)[C@H]1[C@@H]2[C@@H](C(=C)C)[C@H]12
H 0.9416 0.1360 1.3559
C -2.7403 -1.9993 1.5929
H -3.3175 -2.1845 0.6855
H 2.6294 2.8764 -0.9739
H -1.2925 1.1303 2.0480
H 0.9075 -0.9985 -1.5811
H -0.9609 1.2792 -0.4692
H -0.8944 -1.8606 -0.2428
C -0.8561 -0.9210 0.3054
C 0.8550 -0.1021 -0.9658
H -2.6696 0.3271 2.9838
H -3.4309 -1.8562 2.4207
C -1.9399 0.2748 2.1887
H -2.1485 -2.8961 1.7828
C -0.4949 0.3096 -0.4669
H 3.4640 1.4188 -2.6567
C -1.8482 -0.8086 1.4125
C 2.7747 0.6048 -2.4450
H 3.3531 -0.2866 -2.1967
H 1.2251 2.3738 0.1173
C 1.9000 2.1306 -0.6922
C 0.4863 -0.2806 0.4744
H 2.2136 0.3778 -3.3530
C 1.8431 0.9549 -1.3245

Vibrational wavenumbers, cm⁻¹: 30, 40, 86, 178, 194, 204, 238, 259, 288, 376, 396, 499, 517, 527, 546, 666, 712, 740, 846, 870, 875, 891, 902, 911, 932, 981, 1015, 1026, 1048, 1051, 1056, 1078, 1080, 1087, 1125, 1150, 1252, 1261, 1278, 1313, 1410, 1411, 1426, 1446, 1447, 1455, 1488, 1488, 1500, 1501, 1697, 1700, 3030, 3030, 3075, 3082, 3090, 3090, 3131, 3132, 3145, 3146, 3233, 3234, 3243, 3255
Zero-point energy: 130.7 kcal/mol
Entropy at 298.15 K (vibrations below 60 cm^-1 counted as 60): 421.7 J/(mol K)
Rotational constants (GHz): 4.028, 0.626, 0.567

C=C(C)[C@H]1[C@@H]2[C@@H](c3ccc(OC)cc3)[C@H]12, C14H16O:

31
C=C(C)[C@H]1[C@@H]2[C@@H](c3ccc(OC)cc3)[C@H]12
C -0.4572 -0.4066 1.1868
C -2.7207 0.1699 -4.8623
H -1.8342 -0.4075 -5.1305
H 0.4428 0.4922 -1.2376
H 2.7320 0.7310 4.7914
H 0.8997 -0.4502 3.3871
H 0.7449 1.5911 0.9982
C -2.5662 -0.3090 -2.5531
H 3.2940 -0.8765 4.3709
C -0.5756 0.1272 -1.2719
C -1.1742 -0.3595 -0.1141
H -3.4662 0.0710 -5.6441
C -1.2565 0.1569 -2.4878
C 2.8038 0.3490 2.6856
O -3.3215 -0.3301 -3.6849
H -4.1997 -1.1541 -1.4685
H 4.5716 1.1507 1.8704
C 3.5479 0.8515 1.6964
H -1.0525 -0.7956 2.0110
C 1.3894 -0.0796 2.4883
H 4.3673 0.5131 4.1499
H 1.6411 -1.0660 0.3920
H -2.4479 1.2208 -4.7509
C -2.4901 -0.8206 -0.2024
C 0.5426 0.6618 1.5015
C -3.1820 -0.7976 -1.4010
H -2.9774 -1.2044 0.6845
H 3.1561 0.9730 0.6954
C 1.0075 -0.7150 1.1878
C 3.3371 0.1729 4.0751
H -0.7559 0.5403 -3.3633

Vibrational wavenumbers, cm⁻¹: 27, 38, 55, 73, 123, 171, 180, 200, 237, 247, 272, 281, 357, 387, 414, 424, 491, 521, 525, 549, 561, 640, 667, 720, 738, 773, 824, 840, 843, 870, 873, 894, 905, 932, 953, 974, 1012, 1022, 1031, 1053, 1067, 1078, 1079, 1085, 1126, 1129, 1149, 1183, 1196, 1212, 1226, 1247, 1268, 1287, 1310, 1336, 1341, 1402, 1411, 1439, 1449, 1468, 1480, 1488, 1501, 1506, 1518, 1559, 1630, 1667, 1698, 3020, 3030, 3075, 3082, 3087, 3090, 3131, 3145, 3156, 3175, 3176, 3205, 3218, 3233, 3240, 3252
Zero-point energy: 163.8 kcal/mol
Entropy at 298.15 K (vibrations below 60 cm^-1 counted as 60): 499.8 J/(mol K)
Rotational constants (GHz): 2.154, 0.223, 0.205

C=C(C)[C@H]1[C@@H]2[C@@H](c3ccc([N+](=O)[O-])cc3)[C@H]12, C13H13NO2:

29
C=C(C)[C@H]1[C@@H]2[C@@H](c3ccc([N+](=O)[O-])cc3)[C@H]12
C -1.7145 -0.3664 -1.6866
H -4.0533 -0.0510 -3.1645
H 3.0622 1.6056 1.8884
C -1.2721 1.5372 -3.2117
H -3.2836 0.6266 -4.6068
H -1.4956 2.1146 -4.0970
H -0.0205 -2.2175 2.4478
H -1.2147 1.3734 -0.2101
C -3.1311 -0.0214 -3.7471
C -0.5553 -0.8335 0.2170
H -1.1557 -1.7123 0.4433
C 2.3795 0.7772 1.9915
H -2.3742 -1.2220 -1.5570
H 1.2937 1.1797 0.1980
C 1.3880 0.5278 1.0556
H 0.6182 -0.2690 -1.7308
H -2.9461 -1.0360 -4.1037
O 4.2672 1.1509 3.8958
C 0.6522 -1.3802 2.3222
C -1.2369 0.3239 -0.4464
H 1.7560 -1.7776 4.1363
N 3.5319 0.1919 4.0819
C -1.9899 0.4544 -2.9007
C 1.6382 -1.1462 3.2702
C -0.2982 -0.5169 -1.2244
C 0.5129 -0.5522 1.2077
H -0.4503 1.8724 -2.5933
O 3.6049 -0.5661 5.0382
C 2.4871 -0.0673 3.0863

Vibrational wavenumbers, cm⁻¹: 27, 32, 54, 57, 90, 168, 171, 197, 222, 231, 275, 356, 359, 379, 420, 474, 503, 518, 536, 543, 636, 660, 696, 703, 725, 768, 818, 850, 860, 869, 872, 875, 902, 913, 932, 986, 996, 1013, 1023, 1034, 1053, 1066, 1077, 1078, 1122, 1124, 1134, 1147, 1199, 1229, 1248, 1268, 1311, 1326, 1346, 1386, 1397, 1412, 1440, 1450, 1466, 1488, 1501, 1539, 1583, 1652, 1654, 1699, 3031, 3081, 3088, 3091, 3133, 3147, 3189, 3190, 3234, 3234, 3235, 3242, 3254
Zero-point energy: 144.8 kcal/mol
Entropy at 298.15 K (vibrations below 60 cm^-1 counted as 60): 504.7 J/(mol K)
Rotational constants (GHz): 2.141, 0.189, 0.176